## Conformers, calculated (gas phase, atoms numbered as in the SMILES, hydrogens last, machine-learned potential, ±0.1 kcal/mol)

### CC[C@H]1C[C@H](B(O)O)O[C@H]1NC

conformer: shape | ΔE (kcal/mol)
- 1: C1-C2-C3-C4 180°; C4-C5-B6-O7 -114°; C5-B6-O7-H22 -1°; C5-B6-O8-H23 -180°; O9-C10-N11-C12 -58°; hydrogen bond O7-H···O9 2.10 Å | 0.00
- 2: C1-C2-C3-C4 65°; C4-C5-B6-O7 -113°; C5-B6-O7-H22 -2°; C5-B6-O8-H23 -179°; O9-C10-N11-C12 -58°; hydrogen bond O7-H···O9 2.11 Å | 0.41
- 3: C1-C2-C3-C4 65°; C4-C5-B6-O7 -113°; C5-B6-O7-H22 -2°; C5-B6-O8-H23 1°; O9-C10-N11-C12 -58°; hydrogen bond O7-H···O9 2.09 Å | 3.04
- 4: C1-C2-C3-C4 -179°; C4-C5-B6-O7 -34°; C5-B6-O7-H22 -175°; C5-B6-O8-H23 176°; O9-C10-N11-C12 -57° | 8.01
- 5: C1-C2-C3-C4 65°; C4-C5-B6-O7 100°; C5-B6-O7-H22 -176°; C5-B6-O8-H23 178°; O9-C10-N11-C12 -58° | 8.48

### CC[C@H]1C[C@@H](B(O)O)O[C@@H]1NC

- 1: C1-C2-C3-C4 177°; C4-C5-B6-O7 108°; C5-B6-O7-H22 2°; C5-B6-O8-H23 178°; O9-C10-N11-C12 58°; hydrogen bond O7-H···O9 2.13 Å | 0.00
- 2: C1-C2-C3-C4 -51°; C4-C5-B6-O7 108°; C5-B6-O7-H22 2°; C5-B6-O8-H23 179°; O9-C10-N11-C12 61°; hydrogen bond O7-H···O9 2.13 Å | 1.01
- 3: C1-C2-C3-C4 64°; C4-C5-B6-O7 -72°; C5-B6-O7-H22 -2°; C5-B6-O8-H23 3°; O9-C10-N11-C12 60°; hydrogen bond O8-H···O9 2.13 Å | 2.28
- 4: C1-C2-C3-C4 64°; C4-C5-B6-O7 91°; C5-B6-O7-H22 -178°; C5-B6-O8-H23 176°; O9-C10-N11-C12 60° | 7.54
- 5: C1-C2-C3-C4 176°; C4-C5-B6-O7 -84°; C5-B6-O7-H22 176°; C5-B6-O8-H23 -178°; O9-C10-N11-C12 57° | 7.79